Vibrations (computed, gas phase, harmonic)

**COCOC(=O)C[N+](=O)[O-], C4H7NO5**

Frequencies (harmonic, cm-1): 26, 48, 62, 72, 129, 161, 203, 279, 357, 440, 449, 516, 599, 641, 710, 802, 860, 964, 966, 981, 1021, 1136, 1189, 1211, 1222, 1246, 1294, 1343, 1346, 1413, 1443, 1458, 1482, 1503, 1515, 1522, 1623, 1823, 3024, 3067, 3104, 3119, 3166, 3172, 3193
Zero-point energy: 79.9 kcal/mol
Entropy at 298.15 K (vibrations below 60 cm^-1 counted as 60): 430.8 J/(mol K)
Rotational constants (GHz): 1.977, 0.957, 0.759

**Cc1cc(Cl)nc(N(C)C)c1, C8H11ClN2**

Frequencies (harmonic, cm-1): 45, 65, 110, 122, 154, 162, 201, 231, 243, 264, 364, 397, 435, 520, 541, 556, 586, 648, 747, 829, 850, 852, 920, 990, 1013, 1049, 1062, 1088, 1133, 1150, 1164, 1210, 1260, 1288, 1315, 1385, 1416, 1445, 1451, 1476, 1486, 1493, 1496, 1502, 1514, 1520, 1551, 1599, 1652, 2995, 3009, 3044, 3090, 3109, 3113, 3134, 3142, 3171, 3219, 3220
Zero-point energy: 112.6 kcal/mol
Entropy at 298.15 K (vibrations below 60 cm^-1 counted as 60): 448.7 J/(mol K)
Rotational constants (GHz): 1.176, 0.762, 0.467

**CC(C)(C)Nc1nnc(N)nc1Cl, C7H12ClN5**

Frequencies (harmonic, cm-1): 42, 52, 118, 128, 196, 205, 217, 252, 282, 285, 317, 336, 346, 377, 388, 402, 432, 438, 459, 484, 520, 541, 630, 688, 711, 783, 790, 856, 938, 939, 947, 968, 987, 1058, 1064, 1100, 1139, 1163, 1253, 1268, 1272, 1346, 1399, 1399, 1417, 1429, 1472, 1479, 1496, 1499, 1501, 1514, 1528, 1535, 1565, 1628, 1648, 3030, 3037, 3043, 3105, 3111, 3115, 3129, 3142, 3151, 3591, 3626, 3712
Zero-point energy: 125.8 kcal/mol
Entropy at 298.15 K (vibrations below 60 cm^-1 counted as 60): 474.8 J/(mol K)
Rotational constants (GHz): 1.066, 0.494, 0.365

**CC(C)C#CCCO, C7H12O**

Frequencies (harmonic, cm-1): 2, 60, 99, 140, 217, 236, 282, 308, 329, 370, 404, 476, 531, 576, 678, 871, 876, 936, 945, 977, 1070, 1080, 1103, 1143, 1155, 1213, 1218, 1246, 1338, 1356, 1367, 1386, 1403, 1422, 1432, 1475, 1495, 1497, 1508, 1518, 1519, 2303, 3022, 3036, 3038, 3041, 3048, 3095, 3112, 3114, 3120, 3126, 3129, 3800
Zero-point energy: 110.4 kcal/mol
Entropy at 298.15 K (vibrations below 60 cm^-1 counted as 60): 409.3 J/(mol K)
Rotational constants (GHz): 3.772, 0.899, 0.804

**COC(=O)c1cccc(CO[C@@]23CCN[C@@H]2CC3)c1, C15H19NO3**

Frequencies (harmonic, cm-1): 6, 20, 44, 50, 80, 105, 122, 159, 163, 187, 205, 222, 244, 262, 320, 344, 367, 411, 426, 429, 465, 498, 512, 564, 594, 610, 673, 694, 708, 738, 760, 805, 815, 826, 829, 864, 893, 895, 925, 948, 956, 959, 969, 1006, 1013, 1017, 1027, 1029, 1043, 1073, 1106, 1113, 1132, 1139, 1158, 1174, 1184, 1186, 1192, 1215, 1221, 1234, 1235, 1254, 1256, 1266, 1287, 1293, 1318, 1326, 1328, 1345, 1349, 1379, 1410, 1438, 1470, 1473, 1485, 1487, 1493, 1496, 1509, 1514, 1524, 1531, 1636, 1660, 1776, 2975, 3000, 3039, 3065, 3065, 3071, 3072, 3084, 3100, 3121, 3125, 3139, 3147, 3178, 3186, 3189, 3213, 3222, 3530
Zero-point energy: 201.6 kcal/mol
Entropy at 298.15 K (vibrations below 60 cm^-1 counted as 60): 561.4 J/(mol K)
Rotational constants (GHz): 1.057, 0.142, 0.132

**O=[N+]([O-])[C@@H]1CCC[C@@H](C2CC2)N1, C8H14N2O2**

Frequencies (harmonic, cm-1): 32, 70, 86, 130, 164, 220, 284, 326, 352, 407, 433, 442, 503, 526, 563, 576, 754, 778, 794, 832, 838, 854, 867, 899, 914, 928, 972, 989, 1023, 1053, 1079, 1081, 1101, 1125, 1138, 1168, 1203, 1210, 1222, 1235, 1246, 1297, 1326, 1329, 1348, 1373, 1384, 1393, 1398, 1413, 1451, 1474, 1478, 1490, 1506, 1517, 1522, 1601, 2957, 3030, 3035, 3065, 3090, 3094, 3096, 3140, 3140, 3147, 3162, 3229, 3242, 3554
Zero-point energy: 141.1 kcal/mol
Entropy at 298.15 K (vibrations below 60 cm^-1 counted as 60): 433.2 J/(mol K)
Rotational constants (GHz): 1.575, 0.680, 0.552